Molecules in contact, computed (gas phase, best geometry found, against the relaxed molecules far apart, ±0.1 kcal/mol):

pair: binding energy (kcal/mol) | closest contact
C=C(F)C1CC1 with formaldehyde, C=O: 3.3 | H···O 2.48 Å
C#CCCC=S with ethylene oxide, C1CO1: 4.4 | H···O 2.28 Å
CO[C@@H](O)CF with pyridine, c1ccncc1: 9.0 | H···N 1.88 Å

17
C=C(F)C1CC1 and C=O, binding energy 3.3 kcal/mol
C 0.157 -1.961 -0.281
C 0.673 -0.753 -0.456
F 1.808 -0.429 0.219
C 0.195 0.357 -1.290
C -0.702 1.402 -0.671
C -1.250 0.438 -1.681
H 0.618 -2.665 0.394
H -0.727 -2.248 -0.823
H 0.921 0.717 -2.006
H -0.544 2.425 -0.973
H -0.980 1.260 0.362
H -1.912 -0.333 -1.319
H -1.471 0.802 -2.672
C 0.815 0.240 2.801
O -0.197 0.885 2.681
H 1.795 0.721 2.925
H 0.802 -0.859 2.789

19
C#CCCC=S and C1CO1, binding energy 4.4 kcal/mol
C -0.856 -2.226 0.710
C -1.257 -1.180 1.153
C -1.677 0.112 1.692
C -0.484 1.021 2.036
C 0.352 1.287 0.826
S 0.454 2.717 0.078
H -0.498 -3.146 0.318
H -2.273 -0.047 2.591
H -2.316 0.620 0.968
H 0.131 0.517 2.786
H -0.851 1.959 2.447
H 0.890 0.431 0.420
C 0.551 -0.628 -2.228
C 1.805 0.088 -2.442
O 1.654 -0.813 -1.338
H -0.292 -0.101 -1.802
H 0.316 -1.488 -2.841
H 2.485 -0.254 -3.211
H 1.865 1.132 -2.165

24
CO[C@@H](O)CF and c1ccncc1, binding energy 9.0 kcal/mol
C -2.339 -1.364 -1.650
O -1.233 -0.503 -1.852
C -1.552 0.846 -1.590
O -1.867 1.076 -0.262
C -0.336 1.617 -2.063
F -0.581 2.973 -1.967
H -2.008 -2.369 -1.895
H -2.682 -1.329 -0.617
H -3.166 -1.087 -2.309
H -2.433 1.141 -2.168
H -1.077 0.866 0.277
H 0.524 1.377 -1.438
H -0.122 1.377 -3.102
C 2.656 -0.928 2.398
C 2.073 0.209 2.941
C 0.976 0.765 2.297
N 0.453 0.259 1.176
C 1.021 -0.835 0.659
C 2.120 -1.461 1.234
H 3.511 -1.389 2.872
H 2.456 0.660 3.845
H 0.493 1.650 2.689
H 0.570 -1.208 -0.252
H 2.540 -2.344 0.775